Calculated bond dissociation enthalpies (gas phase, 298.15 K, from a machine-learned potential, ±0.5 kcal/mol)

**FC1NC1[SiH3]**

| bond | radicals formed | bond dissociation enthalpy (kcal/mol) |
| --- | --- | --- |
| C-F | fluorine atom ([F]) + [SiH3]C1[CH]N1 | 120.1 |
| C-Si | FC1[CH]N1 + [SiH3] | 89.5 |
| C-H | F[C]1NC1[SiH3] + hydrogen atom ([H]) | 106.0 |
| N-H | FC1[N]C1[SiH3] + hydrogen atom ([H]) | 95.3 |
| C-H | FC1N[C]1[SiH3] + hydrogen atom ([H]) | 97.3 |
| Si-H | FC1NC1[SiH2] + hydrogen atom ([H]) | 91.7 |

**Fc1ccc(C2NC2Cc2ccccc2)cc1**

| bond | radicals formed | bond dissociation enthalpy (kcal/mol) |
| --- | --- | --- |
| C-F | fluorine atom ([F]) + [c]1ccc(C2NC2Cc2ccccc2)cc1 | 126.7 |
| C-C | Fc1cc[c]cc1 + [CH]1NC1Cc1ccccc1 | 111.6 |
| C-C | Fc1ccc(C2[CH]N2)cc1 + benzyl radical ([CH2]c1ccccc1) | 85.7 |
| C-C | [CH2]C1NC1c1ccc(F)cc1 + phenyl radical ([c]1ccccc1) | 100.1 |
| C-H | Fc1[c]cc(C2NC2Cc2ccccc2)cc1 + hydrogen atom ([H]) | 115.0 |
| C-H | Fc1c[c]c(C2NC2Cc2ccccc2)cc1 + hydrogen atom ([H]) | 112.9 |
| C-H | Fc1ccc([C]2NC2Cc2ccccc2)cc1 + hydrogen atom ([H]) | 96.7 |
| N-H | Fc1ccc(C2[N]C2Cc2ccccc2)cc1 + hydrogen atom ([H]) | 95.8 |
| C-H | Fc1ccc(C2N[C]2Cc2ccccc2)cc1 + hydrogen atom ([H]) | 102.9 |
| C-H | Fc1ccc(C2NC2[CH]c2ccccc2)cc1 + hydrogen atom ([H]) | 86.8 |
| C-H | Fc1ccc(C2NC2Cc2[c]cccc2)cc1 + hydrogen atom ([H]) | 112.1 |
| C-H | Fc1ccc(C2NC2Cc2c[c]ccc2)cc1 + hydrogen atom ([H]) | 112.4 |
| C-H | Fc1ccc(C2NC2Cc2cc[c]cc2)cc1 + hydrogen atom ([H]) | 113.0 |

**Fc1ccc(C2NC2S)cc1**

| bond | radicals formed | bond dissociation enthalpy (kcal/mol) |
| --- | --- | --- |
| C-F | fluorine atom ([F]) + SC1NC1c1cc[c]cc1 | 126.7 |
| C-C | Fc1cc[c]cc1 + SC1[CH]N1 | 110.9 |
| C-S | Fc1ccc(C2[CH]N2)cc1 + sulfanyl radical ([SH]) | 81.8 |
| C-H | Fc1[c]cc(C2NC2S)cc1 + hydrogen atom ([H]) | 115.0 |
| C-H | Fc1c[c]c(C2NC2S)cc1 + hydrogen atom ([H]) | 114.3 |
| C-H | Fc1ccc([C]2NC2S)cc1 + hydrogen atom ([H]) | 97.0 |
| N-H | Fc1ccc(C2[N]C2S)cc1 + hydrogen atom ([H]) | 96.6 |
| C-H | Fc1ccc(C2N[C]2S)cc1 + hydrogen atom ([H]) | 100.9 |
| S-H | Fc1ccc(C2NC2[S])cc1 + hydrogen atom ([H]) | 83.2 |